## Computed conformers (isolated molecules, atoms numbered as in the SMILES, hydrogens last, ±0.4 kJ/mol)

### C/C(=N\OC(=O)O)c1nc(F)ncc1C#N

conformer	shape	energy above the lowest (kJ/mol)
1	C2-N3-O4-C5 -178°; N3-O4-C5-O6 -179°; O4-C5-O7-H20 0°; C1-C2-C8-N9 -6°; hydrogen bond O7-H···N3 1.95 Å	0.0
2	C2-N3-O4-C5 -175°; N3-O4-C5-O6 3°; O4-C5-O7-H20 -179°; C1-C2-C8-N9 30°	12.8
3	C2-N3-O4-C5 179°; N3-O4-C5-O6 -179°; O4-C5-O7-H20 -179°; C1-C2-C8-N9 24°	15.7
4	C2-N3-O4-C5 -178°; N3-O4-C5-O6 -179°; O4-C5-O7-H20 0°; C1-C2-C8-N9 138°; hydrogen bond O7-H···N3 1.87 Å	16.0

### COCC(=N)c1ccncc1

conformer	shape	energy above the lowest (kJ/mol)
1	C1-O2-C3-C4 -180°; O2-C3-C4-N5 0°; C3-C4-C6-C7 0°; hydrogen bond N5-H···O2 2.11 Å	0.0
2	C1-O2-C3-C4 -84°; O2-C3-C4-N5 -9°; C3-C4-C6-C7 7°; hydrogen bond N5-H···O2 2.20 Å	2.8
3	C1-O2-C3-C4 64°; O2-C3-C4-N5 -123°; C3-C4-C6-C7 -177°	8.7
4	C1-O2-C3-C4 66°; O2-C3-C4-N5 -137°; C3-C4-C6-C7 -153°	10.5

### C=Cn1c(CSC2CCCCC2)cnc1NO

conformer	shape	energy above the lowest (kJ/mol)
1	C1-C2-N3-C4 147°; N3-C4-C5-S6 68°; C4-C5-S6-C7 53°; C5-S6-C7-C8 -91°; N14-C15-N16-O17 115°; S6 on C7 equatorial	0.0
2	C1-C2-N3-C4 -157°; N3-C4-C5-S6 -69°; C4-C5-S6-C7 -53°; C5-S6-C7-C8 -67°; N14-C15-N16-O17 -13°; S6 on C7 equatorial; hydrogen bond O17-H···N14 1.96 Å	1.5
3	C1-C2-N3-C4 152°; N3-C4-C5-S6 72°; C4-C5-S6-C7 53°; C5-S6-C7-C8 -171°; N14-C15-N16-O17 -93°; S6 on C7 equatorial	3.8
4	C1-C2-N3-C4 -27°; N3-C4-C5-S6 81°; C4-C5-S6-C7 47°; C5-S6-C7-C8 -90°; N14-C15-N16-O17 -99°; S6 on C7 equatorial	10.5
5	C1-C2-N3-C4 158°; N3-C4-C5-S6 -73°; C4-C5-S6-C7 168°; C5-S6-C7-C8 64°; N14-C15-N16-O17 110°; S6 on C7 equatorial	10.7

### COc1cc(N)c(C(C)C)n1C#N

conformer	shape	energy above the lowest (kJ/mol)
1	C1-O2-C3-C4 0°; C4-C5-N6-H18 43°; C5-C7-C8-C9 -114°	0.0
2	C1-O2-C3-C4 1°; C4-C5-N6-H18 158°; C5-C7-C8-C9 -100°	1.5
3	C1-O2-C3-C4 0°; C4-C5-N6-H18 -158°; C5-C7-C8-C9 59°	3.2
4	C1-O2-C3-C4 103°; C4-C5-N6-H18 163°; C5-C7-C8-C9 118°	7.4

### CC(=O)NCOCOCc1ccc(Cl)cc1

conformer	shape	energy above the lowest (kJ/mol)
1	C1-C2-N4-C5 19°; C2-N4-C5-O6 71°; N4-C5-O6-C7 87°; C5-O6-C7-O8 -61°; O6-C7-O8-C9 -70°	0.0
2	C1-C2-N4-C5 -168°; C2-N4-C5-O6 87°; N4-C5-O6-C7 152°; C5-O6-C7-O8 -72°; O6-C7-O8-C9 -62°	0.9
3	C1-C2-N4-C5 -175°; C2-N4-C5-O6 80°; N4-C5-O6-C7 -175°; C5-O6-C7-O8 61°; O6-C7-O8-C9 56°	3.2
4	C1-C2-N4-C5 -178°; C2-N4-C5-O6 -88°; N4-C5-O6-C7 -54°; C5-O6-C7-O8 -56°; O6-C7-O8-C9 -66°	10.8
5	C1-C2-N4-C5 15°; C2-N4-C5-O6 71°; N4-C5-O6-C7 -180°; C5-O6-C7-O8 -68°; O6-C7-O8-C9 -66°	13.3

### O/N=C/[C@@]1(/N=C/c2cnnnc2)COC[C@@H]1Br

conformer	shape	energy above the lowest (kJ/mol)
1	H18-O1-N2-C3 179°; N2-C3-C4-N5 132°; C3-C4-N5-C6 -32°; N5-C6-C7-C8 -2°	0.0
2	H18-O1-N2-C3 -179°; N2-C3-C4-N5 -133°; C3-C4-N5-C6 146°; N5-C6-C7-C8 -2°	1.2
3	H18-O1-N2-C3 -179°; N2-C3-C4-N5 -132°; C3-C4-N5-C6 144°; N5-C6-C7-C8 -6°	1.2
4	H18-O1-N2-C3 -178°; N2-C3-C4-N5 110°; C3-C4-N5-C6 -70°; N5-C6-C7-C8 4°	4.2
5	H18-O1-N2-C3 -180°; N2-C3-C4-N5 -22°; C3-C4-N5-C6 -35°; N5-C6-C7-C8 -2°	5.5